Computed heats of reaction (isolated molecules, 298.15 K, ±1.8 to 4 kJ/mol)

{"reaction": "C=CC(CO)SC=CC(=C)C + C=C ⇌ C=CC(CO)SC1C=C(C)CCC1", "heat_of_reaction_kj_per_mol": -165.0, "delta_g_kj_per_mol": -105.7}
{"reaction": "COCOC(=O)NCF + O ⇌ COCO + O=C(O)NCF", "heat_of_reaction_kj_per_mol": 0.9, "delta_g_kj_per_mol": -5.4}
{"reaction": "C=C(C)C1OCOO1 + Br ⇌ CC(CBr)C1OCOO1", "heat_of_reaction_kj_per_mol": -67.3, "delta_g_kj_per_mol": -20.3}
{"reaction": "CCc1cc(CN)cc(SC)c1 + ClCl ⇌ CCc1cc(CN)cc(SCCl)c1 + Cl", "heat_of_reaction_kj_per_mol": -111.5, "delta_g_kj_per_mol": -108.3}
{"reaction": "C#CC(O)CC + [H][H] ⇌ C=CC(O)CC", "heat_of_reaction_kj_per_mol": -177.2, "delta_g_kj_per_mol": -139.7}
{"reaction": "C#CC1CCOC(C#C)C1C(F)F + ClCl ⇌ C#CC1OCCC(Cl)(C#C)C1C(F)F + Cl", "heat_of_reaction_kj_per_mol": -107.7, "delta_g_kj_per_mol": -104.7}
{"reaction": "OCCC1COCc2c1ccc(B(O)O)c2O + O[N+](=O)[O-] ⇌ O=[N+]([O-])c1cc2c(c(O)c1B(O)O)COCC2CCO + O", "heat_of_reaction_kj_per_mol": -127.0, "delta_g_kj_per_mol": -116.3}
{"reaction": "[SiH3]c1ccc(C2CCC2)cc1 + [H][H] ⇌ CCC(C)c1ccc([SiH3])cc1", "heat_of_reaction_kj_per_mol": -148.0, "delta_g_kj_per_mol": -117.4}